Computed electron affinities of radicals (gas phase, 298.15 K, machine-learned potential, ±0.6 kcal/mol):

radical	anion	electron affinity (kcal/mol)
CN(C)c1cc([O])ccc1S(C)(=O)=O	CN(C)c1cc([O-])ccc1S(C)(=O)=O	72.3
[CH2]S(=O)(=O)c1ccc(O)cc1N(C)C	[CH2-]S(=O)(=O)c1ccc(O)cc1N(C)C	51.0
CN(C)c1ccc(C#N)c([O])c1	CN(C)c1ccc(C#N)c([O-])c1	67.9
CN(C)c1ccc(C[NH])cc1C1CC1	CN(C)c1ccc(C[NH-])cc1C1CC1	23.2
CN(C)c1ccc(C[O])cc1Cl	CN(C)c1ccc(C[O-])cc1Cl	53.2